# Acidities (calculated, isolated molecules, 298.15 K, ±0.018 eV)

## FC(F)(F)C1CN1

| ion formed | atom | deprotonation enthalpy (eV) |
| --- | --- | --- |
| FC(F)(F)C1C[N-]1 | N | 16.177 |

## N#CC1CN1

| ion formed | atom | deprotonation enthalpy (eV) |
| --- | --- | --- |
| N#CC1C[N-]1 | N | 15.971 |
| N#C[C-]1CN1 | C | 16.260 |

## NC1CN1

| ion formed | atom | deprotonation enthalpy (eV) |
| --- | --- | --- |
| [NH-]C1CN1 | N | 16.662 |
| NC1C[N-]1 | N | 16.737 |

## O=C(O)C1CN1

| ion formed | atom | deprotonation enthalpy (eV) |
| --- | --- | --- |
| O=C([O-])C1CN1 | O | 14.669 |
| O=C(O)[C-]1CN1 | C | 16.644 |

## O=CC1CN1

| ion formed | atom | deprotonation enthalpy (eV) |
| --- | --- | --- |
| O=CC1C[N-]1 | N | 16.102 |
| O=C[C-]1CN1 | C | 16.383 |

## O=[N+]([O-])C1CN1

| ion formed | atom | deprotonation enthalpy (eV) |
| --- | --- | --- |
| O=[N+]([O-])C1C[N-]1 | N | 15.696 |
| O=[N+]([O-])[C-]1CN1 | C | 15.967 |

## SC1CN1

| ion formed | atom | deprotonation enthalpy (eV) |
| --- | --- | --- |
| [S-]C1CN1 | S | 15.000 |

## c1cc(C2CN2)ccn1

| ion formed | atom | deprotonation enthalpy (eV) |
| --- | --- | --- |
| c1cc(C2C[N-]2)ccn1 | N | 16.178 |

## C#CCC1CN1CCO

| ion formed | atom | deprotonation enthalpy (eV) |
| --- | --- | --- |
| [C-]#CCC1CN1CCO | C | 16.042 |
| C#CCC1CN1CC[O-] | O | 16.262 |

## C#CCN1CC1C#C

| ion formed | atom | deprotonation enthalpy (eV) |
| --- | --- | --- |
| [C-]#CCN1CC1C#C | C | 16.010 |
| [C-]#CC1CN1CC#C | C | 16.059 |